## Computed bond strengths (gas phase, 298.15 K, from a machine-learned potential, ±0.02 eV)

### CC(C)(C)CC(=O)C=CC[N+](=O)[O-]

{"bond": "C-H", "radicals_formed": "CC(C)(C)CC(=O)[C]=CC[N+](=O)[O-] + [H]", "bond_dissociation_enthalpy_ev": 4.814}
{"bond": "C-H", "radicals_formed": "CC(C)(C)CC(=O)C=[C]C[N+](=O)[O-] + [H]", "bond_dissociation_enthalpy_ev": 4.754}
{"bond": "C-H", "radicals_formed": "[CH2]C(C)(C)CC(=O)C=CC[N+](=O)[O-] + [H]", "bond_dissociation_enthalpy_ev": 4.452}
{"bond": "C-C", "radicals_formed": "[CH]=CC(=O)CC(C)(C)C + [CH2][N+](=O)[O-]", "bond_dissociation_enthalpy_ev": 4.320}
{"bond": "C-C", "radicals_formed": "CC(C)(C)C[C]=O + [CH]=CC[N+](=O)[O-]", "bond_dissociation_enthalpy_ev": 4.110}
{"bond": "C-H", "radicals_formed": "CC(C)(C)[CH]C(=O)C=CC[N+](=O)[O-] + [H]", "bond_dissociation_enthalpy_ev": 3.971}
{"bond": "C-C", "radicals_formed": "[CH3] + C[C](C)CC(=O)C=CC[N+](=O)[O-]", "bond_dissociation_enthalpy_ev": 3.746}
{"bond": "C-C", "radicals_formed": "[CH2]C(C)(C)C + O=[C]C=CC[N+](=O)[O-]", "bond_dissociation_enthalpy_ev": 3.666}
{"bond": "C-H", "radicals_formed": "CC(C)(C)CC(=O)C=C[CH][N+](=O)[O-] + [H]", "bond_dissociation_enthalpy_ev": 3.586}
{"bond": "C-C", "radicals_formed": "C[C](C)C + [CH2]C(=O)C=CC[N+](=O)[O-]", "bond_dissociation_enthalpy_ev": 3.467}
{"bond": "C-N", "radicals_formed": "[CH2]C=CC(=O)CC(C)(C)C + O=[N+][O-]", "bond_dissociation_enthalpy_ev": 1.809}

### CC(C)(C)CC=CC(=O)CBr

{"bond": "C-H", "radicals_formed": "CC(C)(C)CC=[C]C(=O)CBr + [H]", "bond_dissociation_enthalpy_ev": 4.727}
{"bond": "C-H", "radicals_formed": "CC(C)(C)C[C]=CC(=O)CBr + [H]", "bond_dissociation_enthalpy_ev": 4.619}
{"bond": "C-C", "radicals_formed": "[CH2]C(C)(C)C + [CH]=CC(=O)CBr", "bond_dissociation_enthalpy_ev": 4.478}
{"bond": "C-H", "radicals_formed": "[CH2]C(C)(C)CC=CC(=O)CBr + [H]", "bond_dissociation_enthalpy_ev": 4.429}
{"bond": "C-C", "radicals_formed": "[CH]=CCC(C)(C)C + O=[C]CBr", "bond_dissociation_enthalpy_ev": 4.211}
{"bond": "C-H", "radicals_formed": "CC(C)(C)CC=CC(=O)[CH]Br + [H]", "bond_dissociation_enthalpy_ev": 3.972}
{"bond": "C-C", "radicals_formed": "[CH3] + C[C](C)CC=CC(=O)CBr", "bond_dissociation_enthalpy_ev": 3.814}
{"bond": "C-H", "radicals_formed": "CC(C)(C)[CH]C=CC(=O)CBr + [H]", "bond_dissociation_enthalpy_ev": 3.635}
{"bond": "C-C", "radicals_formed": "CC(C)(C)CC=C[C]=O + [CH2]Br", "bond_dissociation_enthalpy_ev": 3.518}
{"bond": "C-C", "radicals_formed": "C[C](C)C + [CH2]C=CC(=O)CBr", "bond_dissociation_enthalpy_ev": 3.034}
{"bond": "C-Br", "radicals_formed": "[CH2]C(=O)C=CCC(C)(C)C + [Br]", "bond_dissociation_enthalpy_ev": 2.727}

### CC(C)(C)CC=CC(=O)CC#N

{"bond": "C-C", "radicals_formed": "[CH2]C(=O)C=CCC(C)(C)C + [C]#N", "bond_dissociation_enthalpy_ev": 4.910}
{"bond": "C-H", "radicals_formed": "CC(C)(C)CC=[C]C(=O)CC#N + [H]", "bond_dissociation_enthalpy_ev": 4.732}
{"bond": "C-H", "radicals_formed": "CC(C)(C)C[C]=CC(=O)CC#N + [H]", "bond_dissociation_enthalpy_ev": 4.611}
{"bond": "C-C", "radicals_formed": "[CH2]C(C)(C)C + [CH]=CC(=O)CC#N", "bond_dissociation_enthalpy_ev": 4.500}
{"bond": "C-H", "radicals_formed": "[CH2]C(C)(C)CC=CC(=O)CC#N + [H]", "bond_dissociation_enthalpy_ev": 4.458}
{"bond": "C-C", "radicals_formed": "[CH]=CCC(C)(C)C + N#CC[C]=O", "bond_dissociation_enthalpy_ev": 4.360}
{"bond": "C-H", "radicals_formed": "CC(C)(C)CC=CC(=O)[CH]C#N + [H]", "bond_dissociation_enthalpy_ev": 3.929}
{"bond": "C-C", "radicals_formed": "[CH3] + C[C](C)CC=CC(=O)CC#N", "bond_dissociation_enthalpy_ev": 3.793}
{"bond": "C-H", "radicals_formed": "CC(C)(C)[CH]C=CC(=O)CC#N + [H]", "bond_dissociation_enthalpy_ev": 3.761}
{"bond": "C-C", "radicals_formed": "CC(C)(C)CC=C[C]=O + [CH2]C#N", "bond_dissociation_enthalpy_ev": 3.255}
{"bond": "C-C", "radicals_formed": "C[C](C)C + [CH2]C=CC(=O)CC#N", "bond_dissociation_enthalpy_ev": 3.040}

### CC(C)(C)CC=CC(=O)CC(=O)O

{"bond": "O-H", "radicals_formed": "CC(C)(C)CC=CC(=O)CC([O])=O + [H]", "bond_dissociation_enthalpy_ev": 4.768}
{"bond": "C-H", "radicals_formed": "CC(C)(C)CC=[C]C(=O)CC(=O)O + [H]", "bond_dissociation_enthalpy_ev": 4.746}
{"bond": "C-O", "radicals_formed": "CC(C)(C)CC=CC(=O)C[C]=O + [OH]", "bond_dissociation_enthalpy_ev": 4.733}
{"bond": "C-H", "radicals_formed": "CC(C)(C)C[C]=CC(=O)CC(=O)O + [H]", "bond_dissociation_enthalpy_ev": 4.621}
{"bond": "C-C", "radicals_formed": "[CH2]C(C)(C)C + [CH]=CC(=O)CC(=O)O", "bond_dissociation_enthalpy_ev": 4.488}
{"bond": "C-H", "radicals_formed": "[CH2]C(C)(C)CC=CC(=O)CC(=O)O + [H]", "bond_dissociation_enthalpy_ev": 4.424}
{"bond": "C-C", "radicals_formed": "[CH]=CCC(C)(C)C + O=[C]CC(=O)O", "bond_dissociation_enthalpy_ev": 4.300}
{"bond": "C-H", "radicals_formed": "CC(C)(C)CC=CC(=O)[CH]C(=O)O + [H]", "bond_dissociation_enthalpy_ev": 3.966}
{"bond": "C-C", "radicals_formed": "[CH3] + C[C](C)CC=CC(=O)CC(=O)O", "bond_dissociation_enthalpy_ev": 3.791}
{"bond": "C-C", "radicals_formed": "[CH2]C(=O)C=CCC(C)(C)C + O=[C]O", "bond_dissociation_enthalpy_ev": 3.715}
{"bond": "C-H", "radicals_formed": "CC(C)(C)[CH]C=CC(=O)CC(=O)O + [H]", "bond_dissociation_enthalpy_ev": 3.699}
{"bond": "C-C", "radicals_formed": "CC(C)(C)CC=C[C]=O + [CH2]C(=O)O", "bond_dissociation_enthalpy_ev": 3.396}
{"bond": "C-C", "radicals_formed": "C[C](C)C + [CH2]C=CC(=O)CC(=O)O", "bond_dissociation_enthalpy_ev": 3.062}

### CC(C)(C)CC=CC(=O)CC(C)(C)C

{"bond": "C-H", "radicals_formed": "CC(C)(C)CC=[C]C(=O)CC(C)(C)C + [H]", "bond_dissociation_enthalpy_ev": 4.717}
{"bond": "C-H", "radicals_formed": "CC(C)(C)C[C]=CC(=O)CC(C)(C)C + [H]", "bond_dissociation_enthalpy_ev": 4.645}
{"bond": "C-H", "radicals_formed": "[CH2]C(C)(C)CC=CC(=O)CC(C)(C)C + [H]", "bond_dissociation_enthalpy_ev": 4.449}
{"bond": "C-H", "radicals_formed": "[CH2]C(C)(C)CC(=O)C=CCC(C)(C)C + [H]", "bond_dissociation_enthalpy_ev": 4.435}
{"bond": "C-C", "radicals_formed": "[CH2]C(C)(C)C + [CH]=CC(=O)CC(C)(C)C", "bond_dissociation_enthalpy_ev": 4.431}
{"bond": "C-C", "radicals_formed": "[CH]=CCC(C)(C)C + CC(C)(C)C[C]=O", "bond_dissociation_enthalpy_ev": 4.163}
{"bond": "C-H", "radicals_formed": "CC(C)(C)[CH]C(=O)C=CCC(C)(C)C + [H]", "bond_dissociation_enthalpy_ev": 3.989}
{"bond": "C-C", "radicals_formed": "[CH3] + C[C](C)CC=CC(=O)CC(C)(C)C", "bond_dissociation_enthalpy_ev": 3.810}
{"bond": "C-C", "radicals_formed": "C[C](C)CC(=O)C=CCC(C)(C)C + [CH3]", "bond_dissociation_enthalpy_ev": 3.742}
{"bond": "C-H", "radicals_formed": "CC(C)(C)[CH]C=CC(=O)CC(C)(C)C + [H]", "bond_dissociation_enthalpy_ev": 3.698}
{"bond": "C-C", "radicals_formed": "CC(C)(C)CC=C[C]=O + [CH2]C(C)(C)C", "bond_dissociation_enthalpy_ev": 3.601}
{"bond": "C-C", "radicals_formed": "[CH2]C(=O)C=CCC(C)(C)C + C[C](C)C", "bond_dissociation_enthalpy_ev": 3.483}
{"bond": "C-C", "radicals_formed": "C[C](C)C + [CH2]C=CC(=O)CC(C)(C)C", "bond_dissociation_enthalpy_ev": 3.029}

### CC(C)(C)CC=CC(=O)CCN

{"bond": "C-H", "radicals_formed": "CC(C)(C)CC=[C]C(=O)CCN + [H]", "bond_dissociation_enthalpy_ev": 4.731}
{"bond": "C-H", "radicals_formed": "CC(C)(C)C[C]=CC(=O)CCN + [H]", "bond_dissociation_enthalpy_ev": 4.626}
{"bond": "C-H", "radicals_formed": "[CH2]C(C)(C)CC=CC(=O)CCN + [H]", "bond_dissociation_enthalpy_ev": 4.436}
{"bond": "C-C", "radicals_formed": "[CH2]C(C)(C)C + [CH]=CC(=O)CCN", "bond_dissociation_enthalpy_ev": 4.427}
{"bond": "N-H", "radicals_formed": "CC(C)(C)CC=CC(=O)CC[NH] + [H]", "bond_dissociation_enthalpy_ev": 4.388}
{"bond": "C-C", "radicals_formed": "[CH]=CCC(C)(C)C + NCC[C]=O", "bond_dissociation_enthalpy_ev": 4.231}
{"bond": "C-H", "radicals_formed": "CC(C)(C)CC=CC(=O)[CH]CN + [H]", "bond_dissociation_enthalpy_ev": 4.047}
{"bond": "C-H", "radicals_formed": "CC(C)(C)CC=CC(=O)C[CH]N + [H]", "bond_dissociation_enthalpy_ev": 3.995}
{"bond": "C-C", "radicals_formed": "[CH3] + C[C](C)CC=CC(=O)CCN", "bond_dissociation_enthalpy_ev": 3.793}
{"bond": "C-N", "radicals_formed": "[CH2]CC(=O)C=CCC(C)(C)C + [NH2]", "bond_dissociation_enthalpy_ev": 3.773}
{"bond": "C-H", "radicals_formed": "CC(C)(C)[CH]C=CC(=O)CCN + [H]", "bond_dissociation_enthalpy_ev": 3.692}
{"bond": "C-C", "radicals_formed": "CC(C)(C)CC=C[C]=O + [CH2]CN", "bond_dissociation_enthalpy_ev": 3.684}
{"bond": "C-C", "radicals_formed": "[CH2]C(=O)C=CCC(C)(C)C + [CH2]N", "bond_dissociation_enthalpy_ev": 3.379}
{"bond": "C-C", "radicals_formed": "C[C](C)C + [CH2]C=CC(=O)CCN", "bond_dissociation_enthalpy_ev": 3.052}

### CC(C)(C)CC=CC(=O)CCO

{"bond": "C-H", "radicals_formed": "CC(C)(C)CC=[C]C(=O)CCO + [H]", "bond_dissociation_enthalpy_ev": 4.744}
{"bond": "O-H", "radicals_formed": "CC(C)(C)CC=CC(=O)CC[O] + [H]", "bond_dissociation_enthalpy_ev": 4.665}
{"bond": "C-H", "radicals_formed": "CC(C)(C)C[C]=CC(=O)CCO + [H]", "bond_dissociation_enthalpy_ev": 4.627}
{"bond": "C-C", "radicals_formed": "[CH2]C(C)(C)C + [CH]=CC(=O)CCO", "bond_dissociation_enthalpy_ev": 4.454}
{"bond": "C-H", "radicals_formed": "[CH2]C(C)(C)CC=CC(=O)CCO + [H]", "bond_dissociation_enthalpy_ev": 4.447}
{"bond": "C-C", "radicals_formed": "[CH]=CCC(C)(C)C + O=[C]CCO", "bond_dissociation_enthalpy_ev": 4.268}
{"bond": "C-O", "radicals_formed": "[CH2]CC(=O)C=CCC(C)(C)C + [OH]", "bond_dissociation_enthalpy_ev": 4.190}
{"bond": "C-H", "radicals_formed": "CC(C)(C)CC=CC(=O)C[CH]O + [H]", "bond_dissociation_enthalpy_ev": 4.117}
{"bond": "C-H", "radicals_formed": "CC(C)(C)CC=CC(=O)[CH]CO + [H]", "bond_dissociation_enthalpy_ev": 4.050}
{"bond": "C-C", "radicals_formed": "[CH3] + C[C](C)CC=CC(=O)CCO", "bond_dissociation_enthalpy_ev": 3.792}
{"bond": "C-C", "radicals_formed": "CC(C)(C)CC=C[C]=O + [CH2]CO", "bond_dissociation_enthalpy_ev": 3.727}
{"bond": "C-C", "radicals_formed": "[CH2]C(=O)C=CCC(C)(C)C + [CH2]O", "bond_dissociation_enthalpy_ev": 3.611}
{"bond": "C-H", "radicals_formed": "CC(C)(C)[CH]C=CC(=O)CCO + [H]", "bond_dissociation_enthalpy_ev": 3.553}
{"bond": "C-C", "radicals_formed": "C[C](C)C + [CH2]C=CC(=O)CCO", "bond_dissociation_enthalpy_ev": 3.030}

### CC(C)(C)CC=CC(=O)CN

{"bond": "C-H", "radicals_formed": "CC(C)(C)CC=[C]C(=O)CN + [H]", "bond_dissociation_enthalpy_ev": 4.729}
{"bond": "C-H", "radicals_formed": "CC(C)(C)C[C]=CC(=O)CN + [H]", "bond_dissociation_enthalpy_ev": 4.618}
{"bond": "C-H", "radicals_formed": "[CH2]C(C)(C)CC=CC(=O)CN + [H]", "bond_dissociation_enthalpy_ev": 4.434}
{"bond": "C-C", "radicals_formed": "[CH2]C(C)(C)C + [CH]=CC(=O)CN", "bond_dissociation_enthalpy_ev": 4.418}
{"bond": "N-H", "radicals_formed": "CC(C)(C)CC=CC(=O)C[NH] + [H]", "bond_dissociation_enthalpy_ev": 4.343}
{"bond": "C-C", "radicals_formed": "[CH]=CCC(C)(C)C + NC[C]=O", "bond_dissociation_enthalpy_ev": 4.193}
{"bond": "C-C", "radicals_formed": "[CH3] + C[C](C)CC=CC(=O)CN", "bond_dissociation_enthalpy_ev": 3.793}
{"bond": "C-H", "radicals_formed": "CC(C)(C)[CH]C=CC(=O)CN + [H]", "bond_dissociation_enthalpy_ev": 3.707}
{"bond": "C-N", "radicals_formed": "[CH2]C(=O)C=CCC(C)(C)C + [NH2]", "bond_dissociation_enthalpy_ev": 3.485}
{"bond": "C-C", "radicals_formed": "CC(C)(C)CC=C[C]=O + [CH2]N", "bond_dissociation_enthalpy_ev": 3.321}
{"bond": "C-H", "radicals_formed": "CC(C)(C)CC=CC(=O)[CH]N + [H]", "bond_dissociation_enthalpy_ev": 3.252}
{"bond": "C-C", "radicals_formed": "C[C](C)C + [CH2]C=CC(=O)CN", "bond_dissociation_enthalpy_ev": 3.027}